Isomers of C9H19N3S, calculated (isolated molecules, 298.15 K, machine-learned potential, ±0.2 kcal/mol)

isomer: enthalpy above the lowest of these (kcal/mol)
C[C@@H]([C@H]1NC[C@@H]1NN)[C@@H]1CCCS1: 0.0
C[C@@H]([C@@H]1NC[C@H]1NN)[C@H]1CCCS1: 0.9
C[C@@H]([C@H]1NC[C@@H]1NN)[C@H]1CCCS1: 1.0
C[C@@H]([C@@H]1NC[C@@H]1NN)[C@@H]1CCCS1: 2.2